# Reaction enthalpies from bond strengths, computed (isolated molecules, 298.15 K, bond dissociation enthalpies in kcal/mol, from a machine-learned potential, ±0.5 kcal/mol)

CCCNC(=O)CS + hydrogen, [H][H] → methanethiol, CS + CCCNC=O: ΔH -3.0 kcal/mol
  broken: C-C in CCCNC(=O)CS 81.8, H-H in hydrogen, [H][H] 104.1
  formed: C-H in methanethiol, CS 94.8, C-H in CCCNC=O 94.1